Computed positions (pm) and forces (nN, ±0.014), distorted molecules. Atoms in the order of the SMILES, hydrogens last

## CC(C)(C)CC=C=Cc1ccco1

Energy above the relaxed shape: 819 zJ

29
positions, forces
C 40.9 283.7 -72.7 3.114 3.158 -5.337
C -14.8 200.3 26.9 -18.822 10.925 -0.568
C -85.4 314.8 137.7 3.656 -5.575 2.054
C 60.6 121.2 96.8 13.236 -12.569 7.587
C -159.4 132.3 -25.1 8.645 -3.104 -0.283
C -100.8 34.9 -132.4 -2.167 12.661 -1.295
C -122.9 -83.3 -122.5 0.469 -23.664 3.460
C -111.7 -229.0 -95.9 1.716 7.725 -0.090
C 11.9 -298.7 -36.3 -10.181 0.197 -5.590
C 29.1 -435.4 -20.5 -8.521 1.423 -1.900
C 155.6 -437.1 18.6 6.683 -4.760 2.715
C 212.6 -317.1 25.7 -0.629 1.716 -2.086
O 118.1 -229.0 -27.9 4.808 2.003 3.454
H 88.3 224.7 -153.6 0.331 0.227 0.615
H -34.5 343.1 -129.1 0.669 -0.149 1.135
H 119.4 351.4 -29.1 -1.107 -0.787 -0.847
H -149.4 382.3 92.9 -1.879 2.157 -1.810
H -138.9 260.8 222.1 0.806 0.666 -1.862
H 0.7 363.1 185.2 -0.286 0.453 -0.235
H 155.9 177.8 140.9 -2.923 -1.883 -1.305
H 108.5 33.0 22.8 -1.628 3.131 3.225
H 11.0 67.1 184.8 1.075 1.147 -2.067
H -224.4 203.7 -67.4 -1.364 1.070 -0.132
H -190.5 61.7 52.4 -1.057 1.354 0.141
H -72.2 71.4 -229.3 0.789 0.929 -0.390
H -195.0 -292.7 -116.9 -0.493 -0.159 -0.235
H -52.4 -515.5 -36.4 2.918 2.456 0.712
H 207.8 -526.2 37.0 1.245 -1.464 0.857
H 310.8 -284.0 45.2 0.897 0.715 0.077

## O=C(C(=O)[N+](=O)[O-])c1ccncc1

Energy above the relaxed shape: 217 zJ

17
positions, forces
O -123.1 189.9 -83.9 5.923 -4.590 0.889
C -26.4 105.4 -64.7 -8.816 3.600 -0.009
C 101.7 147.9 -118.8 10.127 -0.905 -9.910
O 175.5 100.9 -215.6 -6.986 2.531 7.999
N 158.3 279.1 -62.5 -0.984 0.433 0.020
O 121.1 288.1 55.5 1.441 1.132 -0.981
O 228.6 354.8 -131.0 -2.117 -2.426 2.403
C -48.6 -25.8 -0.2 1.549 1.372 -1.434
C -176.4 -63.3 47.7 4.815 1.156 -0.713
C -184.3 -180.5 112.2 -1.578 -3.110 1.221
N -82.2 -267.0 125.4 2.235 0.249 -0.434
C 39.4 -231.8 76.4 -3.205 2.842 -0.146
C 63.9 -106.6 10.2 -3.639 -4.189 2.567
H -250.1 7.9 49.0 -2.923 2.156 -0.445
H -281.1 -212.0 155.5 1.204 0.143 -0.347
H 118.6 -297.4 96.6 1.383 -1.518 0.120
H 160.4 -90.5 -27.4 1.572 1.125 -0.804

## CC#C[C@@H]1COC(=O)[C@@H]1[Si](C)(C)C

Energy above the relaxed shape: 344 zJ

29
positions, forces
C -13.8 158.4 -365.9 1.740 -1.527 0.298
C 9.1 163.9 -221.0 1.190 -0.249 5.753
C 24.9 163.8 -96.7 -0.788 0.029 -9.095
C 55.0 172.4 42.0 1.772 -5.470 -0.203
C 206.5 133.6 71.0 -4.262 2.188 2.778
O 203.5 93.7 209.5 1.288 -0.457 -1.739
C 82.0 46.4 246.5 0.231 2.431 -3.533
O 67.5 10.2 357.1 -1.516 -1.665 2.778
C -19.6 65.3 127.1 7.890 -1.664 -0.001
Si -56.2 -107.0 62.9 -1.622 -0.476 -0.809
C -200.1 -85.0 -54.4 -3.254 -1.361 -1.616
C -114.2 -212.1 207.5 6.015 0.560 -4.932
C 90.7 -187.8 -24.8 1.487 12.741 0.095
H -47.8 59.3 -397.6 0.607 -0.081 0.226
H 73.6 188.9 -427.0 -0.731 -0.378 0.885
H -94.2 220.4 -388.7 -2.044 2.161 -0.821
H 29.9 269.1 68.8 -0.218 3.071 2.040
H 245.6 62.6 5.0 0.426 -2.417 -1.218
H 266.1 219.1 67.1 1.594 2.154 -0.157
H -97.8 105.8 172.6 -6.072 2.331 2.718
H -171.3 -22.4 -143.2 -0.402 -1.481 1.006
H -243.0 -193.1 -88.4 1.588 4.099 0.903
H -290.0 -27.7 -9.2 2.301 -1.653 -0.647
H -136.6 -304.3 166.5 -0.683 -3.380 -1.400
H -195.6 -178.9 251.3 -5.779 2.986 4.006
H -28.3 -223.0 266.9 1.178 -0.274 2.262
H 177.6 -185.5 36.9 1.134 -0.263 0.865
H 117.1 -120.2 -118.5 -0.940 -2.229 2.779
H 70.3 -276.5 -54.0 -2.126 -9.728 -3.223

## COC(=O)c1cccc(NC(C)=O)c1

Energy above the relaxed shape: 359 zJ

25
positions, forces
C -133.8 -173.3 -442.7 0.085 0.034 -2.278
O -148.8 -136.5 -305.6 -3.233 -2.713 -2.393
C -44.3 -86.5 -252.1 4.198 3.529 3.663
O 61.5 -63.0 -308.0 -0.912 -0.673 0.066
C -68.0 -49.3 -107.1 -3.872 -1.611 3.960
C -196.5 -82.4 -38.8 7.409 3.434 -0.960
C -202.4 -44.5 99.1 -7.935 -3.999 -4.661
C -104.3 6.3 169.7 5.592 2.982 0.147
C 21.3 35.1 101.8 0.054 1.049 7.141
N 138.8 86.7 168.5 -19.429 -3.622 13.301
C 138.8 135.9 301.2 -0.573 -3.757 -3.403
C 273.9 185.9 329.8 0.435 3.044 2.741
O 44.2 118.3 375.1 0.992 1.346 0.456
C 36.4 6.8 -25.0 0.216 -2.626 -10.292
H -49.8 -242.3 -463.3 -0.924 0.172 1.017
H -108.8 -84.5 -499.7 -0.052 0.348 -0.032
H -229.3 -212.0 -483.5 0.920 0.140 1.270
H -276.4 -116.1 -99.0 -1.284 -0.743 -0.114
H -306.4 -63.5 139.5 2.404 0.650 0.216
H -120.0 40.1 268.4 0.139 -0.012 1.245
H 204.6 103.1 118.4 16.043 3.989 -12.017
H 279.6 292.2 299.0 0.100 -0.744 0.591
H 297.0 175.9 436.3 -0.357 0.531 -0.249
H 350.3 133.7 279.1 0.956 -1.066 -1.305
H 128.7 19.0 -87.9 -0.966 0.320 1.891

## O=C(Br)C(=O)B(O)O

Energy above the relaxed shape: 82 zJ

10
positions, forces
O 193.4 -71.9 69.6 -2.155 4.110 0.293
C 137.8 31.2 103.4 -0.196 -2.979 1.188
Br 195.8 135.6 256.2 0.389 0.038 -0.452
C -12.5 72.9 60.6 0.578 1.578 -0.599
O -70.2 171.0 106.2 1.928 -3.005 -0.827
B -64.8 -21.7 -59.4 -0.084 1.094 -1.045
O -35.0 26.6 -185.6 -2.030 -3.853 -1.540
O -134.2 -132.3 -25.1 -2.341 -1.442 -3.062
H -67.9 -38.3 -258.8 1.567 2.999 3.111
H -187.9 -174.3 -100.8 2.344 1.461 2.930

## COCC(F)COC

Energy above the relaxed shape: 128 zJ

19
positions, forces
C -123.1 197.3 166.6 -0.056 0.134 -0.060
O -19.0 107.6 135.3 0.324 -0.370 0.011
C 36.7 135.7 9.0 0.342 0.632 -1.149
C 142.3 30.7 -17.6 1.453 0.654 -3.123
F 218.2 71.7 -160.2 -3.190 -1.689 6.083
C 86.7 -108.9 -28.1 0.534 0.354 -1.311
O -20.2 -110.3 -119.2 0.005 0.013 0.134
C -73.6 -239.8 -133.5 0.005 -0.074 0.025
H -160.8 170.2 264.8 0.022 -0.032 -0.003
H -204.1 190.3 93.5 0.018 -0.001 0.009
H -86.7 300.4 169.2 -0.004 -0.035 -0.009
H -39.3 131.8 -69.5 0.033 0.003 0.074
H 83.6 234.7 8.0 -0.071 -0.049 0.005
H 217.3 32.7 61.6 0.551 0.256 -0.869
H 166.6 -176.4 -61.2 -0.048 -0.041 0.058
H 53.2 -140.4 71.4 0.095 0.227 0.129
H -155.8 -233.5 -204.1 0.011 0.014 -0.003
H -111.0 -277.7 -37.9 -0.010 -0.012 -0.002
H 1.6 -309.5 -171.8 -0.014 0.016 -0.002

## O=C(O)CC[C@@H](O)[C@@H](O)c1ccco1

Energy above the relaxed shape: 254 zJ

26
positions, forces
O -156.1 -331.8 -32.6 0.165 1.549 1.056
C -213.5 -252.1 39.6 -2.062 -1.274 0.033
O -322.9 -293.0 110.7 1.412 4.988 0.327
C -191.2 -102.5 59.4 5.025 -3.487 0.132
C -83.8 -49.8 -40.5 -5.783 6.176 2.820
C 52.6 -84.2 -15.9 5.699 -3.184 0.568
O 87.6 -205.5 -89.5 -2.853 -1.798 1.304
C 161.6 15.3 -68.2 -7.642 1.481 -3.939
O 146.6 28.2 -211.6 -0.765 -4.401 -0.539
C 138.0 151.6 -22.7 3.180 -3.519 7.195
C 124.9 272.0 -71.3 -0.804 1.056 1.539
C 116.5 361.1 39.8 0.478 -2.661 0.853
C 132.5 288.4 152.7 0.877 0.097 2.366
O 155.8 157.9 127.4 -1.761 0.298 -5.091
H -331.0 -384.1 103.2 -0.267 -4.304 -0.676
H -150.3 -90.7 162.6 -0.696 -0.088 -0.990
H -285.4 -57.6 56.4 -2.107 1.502 -0.453
H -95.5 63.2 -24.7 0.611 -1.898 -0.451
H -115.8 -61.9 -140.0 -0.244 -0.837 -2.081
H 73.3 -102.8 92.6 -0.310 0.493 -1.039
H 9.9 -271.7 -74.0 2.911 2.549 -0.803
H 252.5 -23.5 -52.0 5.376 -2.004 1.910
H 129.1 -68.8 -239.8 0.755 3.577 0.789
H 114.7 289.2 -172.5 -0.270 0.969 -2.773
H 101.0 460.9 32.5 -0.679 4.333 -0.011
H 137.0 309.8 261.9 -0.242 0.381 -2.051

## CCC1=CCC[C@@H]1c1ccncc1

Energy above the relaxed shape: 47 zJ

28
positions, forces
C -112.4 152.9 206.1 0.048 0.007 -0.007
C 1.6 51.2 204.8 0.123 0.046 -0.052
C -28.8 -66.8 118.2 0.246 0.487 0.250
C -40.3 -194.3 156.3 -0.262 1.631 0.663
C -87.4 -275.4 43.9 3.847 -7.126 -0.329
C -56.3 -197.3 -80.2 -0.428 1.434 -0.539
C -61.9 -51.6 -29.4 0.051 0.498 -0.276
C 29.5 41.5 -104.1 -0.001 0.068 0.058
C -19.4 145.0 -183.2 0.031 -0.022 0.002
C 70.0 227.9 -250.2 -0.048 -0.005 -0.004
N 202.6 215.2 -243.5 -0.017 0.057 -0.043
C 249.0 115.8 -167.1 0.071 -0.059 0.030
C 168.1 27.8 -96.7 -0.039 0.021 -0.006
H -204.1 107.8 243.9 -0.037 -0.022 0.002
H -132.1 190.9 105.9 0.001 0.005 0.001
H -87.6 238.0 269.5 -0.002 -0.016 -0.001
H 92.3 100.5 168.7 0.009 0.031 0.012
H 22.2 16.7 306.2 0.006 -0.010 0.007
H -27.1 -228.5 258.2 -0.063 -0.137 -0.151
H -187.7 -310.9 53.0 -1.537 0.242 0.081
H -26.2 -378.3 40.5 -1.934 3.010 0.112
H 44.3 -216.9 -117.8 -0.059 -0.177 0.272
H -126.1 -215.5 -161.6 -0.011 0.037 -0.067
H -164.0 -12.8 -38.6 0.007 0.000 -0.012
H -125.9 161.2 -192.7 0.004 0.009 -0.003
H 33.0 308.7 -312.1 0.012 0.002 -0.004
H 356.8 106.7 -161.9 -0.022 -0.003 0.000
H 212.5 -50.0 -35.9 0.006 -0.007 0.007